Molecules in contact, calculated (isolated molecules, best geometry found, against the relaxed molecules far apart, ±0.4 kJ/mol)

| pair | energy gained on contact (kJ/mol) | closest contact |
| --- | --- | --- |
| dimethyl sulfide, CSC with phenol, Oc1ccccc1 | 31 | S···H 2.32 Å |
| C#C[S@@](C)=O with acetic acid, CC(=O)O | 37 | O···H 1.79 Å |
| fluorine, FF with hydrogen, [H][H] | 1 | F···H 2.75 Å |
| CCC(C)CC with methyl formate, COC=O | 9 | H···H 2.55 Å |
| CC#CCSC with ethylene, C=C | 12 | H···H 2.82 Å |
| BCCC#C with acetic acid, CC(=O)O | 27 | C···H 2.26 Å |
| trimethylamine, CN(C)C with dimethyl sulfide, CSC | 18 | H···H 2.58 Å |
| CN=C=O with ethylene oxide, C1CO1 | 24 | H···O 2.39 Å |
| C[S@@](=O)CC=O with hydrogen sulfide, S | 21 | O···H 2.11 Å |
| toluene, Cc1ccccc1 with isobutane, CC(C)C | 14 | H···H 2.55 Å |
| C[C@@H](N)CC=O with fluoromethane, CF | 16 | O···H 2.44 Å |
| glycerol, OCC(O)CO with hydrogen bromide, Br | 23 | O···H 1.77 Å |